Computed electron affinities of radicals (gas phase, 298.15 K, ±2 kJ/mol)

| radical | anion | electron affinity (kJ/mol) |
| --- | --- | --- |
| CP(C)C(=O)CCC(=O)[C]1CO1 | CP(C)C(=O)CCC(=O)[C-]1CO1 | 179.1 |
| CP(C)C(=O)C[CH]C(=O)C(C)(C)C | CP(C)C(=O)C[CH-]C(=O)C(C)(C)C | 216.7 |
| COc1ccc(C(=O)[CH]CC=O)cc1 | COc1ccc(C(=O)[CH-]CC=O)cc1 | 226.3 |
| COc1ccc(C(=O)C[CH]C=O)cc1 | COc1ccc(C(=O)C[CH-]C=O)cc1 | 229.1 |
| CP(C)C(=O)C[CH]C(=O)C1CO1 | CP(C)C(=O)C[CH-]C(=O)C1CO1 | 231.4 |
| CP(C)C(=O)C[CH]C=O | CP(C)C(=O)C[CH-]C=O | 232.7 |
| CP(C)C(=O)[CH]CC(=O)C(C)(C)C | CP(C)C(=O)[CH-]CC(=O)C(C)(C)C | 243.6 |
| CP(C)C(=O)[CH]CC(=O)C1CO1 | CP(C)C(=O)[CH-]CC(=O)C1CO1 | 245.1 |
| CP(C)C(=O)[CH]CC=O | CP(C)C(=O)[CH-]CC=O | 246.3 |
| [CH2]S(=O)(=O)C(=O)CCC=O | [CH2-]S(=O)(=O)C(=O)CCC=O | 270.6 |
| [CH2]S(=O)(=O)C(=O)CCC(=O)[SiH3] | [CH2-]S(=O)(=O)C(=O)CCC(=O)[SiH3] | 284.5 |
| CS(=O)(=O)C(=O)[CH]CC=O | CS(=O)(=O)C(=O)[CH-]CC=O | 313.8 |